# Reaction thermochemistry, computed (gas phase, 298.15 K, ±0.04 eV)

reaction: type | heat of reaction (eV)
- ClC12CCCCCC13CCCCCC3NCN2 + hydrogen chloride (Cl) -> C1CCC2NCNC3CCCCCC23CC1 + chlorine (ClCl): reverse of the chlorination of a saturated carbon | 1.343